Vibrations (computed, isolated molecules, harmonic)

C[S@](=O)C[C@H](O)[C@H](O)OC(F)(F)F, C5H9F3O4S:

Vibrational wavenumbers, cm⁻¹: 23, 35, 44, 83, 140, 155, 202, 213, 222, 261, 276, 351, 359, 369, 384, 435, 471, 513, 528, 631, 642, 671, 689, 710, 787, 838, 854, 886, 923, 961, 981, 1039, 1061, 1070, 1122, 1165, 1206, 1225, 1261, 1288, 1295, 1310, 1340, 1369, 1397, 1405, 1434, 1446, 1457, 1475, 1515, 3047, 3051, 3064, 3106, 3125, 3156, 3163, 3400, 3761
Zero-point energy: 99.2 kcal/mol
Entropy at 298.15 K (vibrations below 60 cm^-1 counted as 60): 487.7 J/(mol K)
Rotational constants (GHz): 1.202, 0.395, 0.363

C[S@](=O)C[C@H](O)[C@@H](O)OC(F)(F)F, C5H9F3O4S:

Vibrational wavenumbers, cm⁻¹: 17, 41, 56, 104, 147, 160, 200, 238, 242, 274, 300, 331, 344, 368, 404, 438, 460, 493, 538, 561, 625, 682, 692, 709, 749, 840, 874, 898, 936, 961, 992, 1027, 1074, 1092, 1136, 1186, 1192, 1228, 1241, 1272, 1282, 1312, 1341, 1380, 1393, 1414, 1437, 1447, 1458, 1486, 1517, 3047, 3055, 3099, 3116, 3120, 3155, 3162, 3316, 3803
Zero-point energy: 99.3 kcal/mol
Entropy at 298.15 K (vibrations below 60 cm^-1 counted as 60): 483.5 J/(mol K)
Rotational constants (GHz): 1.217, 0.421, 0.375

C[S@](=O)C[C@H](O)[C@@H](O)[Si](C)(C)C, C7H18O3SSi:

Vibrational wavenumbers, cm⁻¹: 30, 49, 64, 95, 136, 145, 149, 163, 173, 178, 186, 198, 212, 216, 231, 263, 273, 302, 347, 377, 390, 511, 554, 628, 637, 674, 682, 701, 709, 712, 762, 781, 793, 804, 858, 866, 868, 884, 909, 960, 979, 1014, 1059, 1071, 1091, 1177, 1207, 1252, 1280, 1285, 1287, 1293, 1329, 1339, 1390, 1420, 1429, 1439, 1457, 1457, 1462, 1465, 1468, 1473, 1474, 1482, 2996, 3023, 3028, 3029, 3030, 3039, 3046, 3104, 3105, 3108, 3109, 3112, 3120, 3125, 3153, 3160, 3572, 3734
Zero-point energy: 156.0 kcal/mol
Entropy at 298.15 K (vibrations below 60 cm^-1 counted as 60): 545.8 J/(mol K)
Rotational constants (GHz): 1.429, 0.366, 0.346

C[S@](=O)C[C@H](O)[C@H](O)c1ccco1, C8H12O4S:

Vibrational wavenumbers, cm⁻¹: 42, 47, 70, 107, 157, 165, 208, 215, 225, 270, 319, 360, 368, 395, 428, 466, 540, 574, 607, 638, 687, 702, 710, 740, 802, 835, 875, 885, 898, 950, 959, 963, 982, 1020, 1050, 1080, 1096, 1117, 1137, 1173, 1213, 1237, 1240, 1245, 1299, 1318, 1326, 1342, 1385, 1412, 1426, 1437, 1457, 1474, 1477, 1559, 1655, 2997, 3012, 3044, 3058, 3128, 3152, 3161, 3263, 3286, 3296, 3615, 3800
Zero-point energy: 124.6 kcal/mol
Entropy at 298.15 K (vibrations below 60 cm^-1 counted as 60): 476.1 J/(mol K)
Rotational constants (GHz): 1.905, 0.370, 0.332

C[S@](=O)C[C@@H](O)[C@H](O)c1ccco1, C8H12O4S:

Vibrational wavenumbers, cm⁻¹: 30, 34, 71, 89, 123, 174, 203, 218, 241, 281, 322, 352, 374, 394, 438, 487, 497, 580, 610, 651, 676, 690, 729, 746, 784, 833, 859, 885, 898, 948, 953, 960, 1021, 1029, 1054, 1068, 1098, 1123, 1130, 1172, 1198, 1222, 1243, 1251, 1279, 1308, 1337, 1365, 1387, 1409, 1435, 1453, 1456, 1464, 1475, 1552, 1649, 3000, 3021, 3048, 3066, 3130, 3154, 3162, 3261, 3279, 3293, 3647, 3776
Zero-point energy: 124.6 kcal/mol
Entropy at 298.15 K (vibrations below 60 cm^-1 counted as 60): 479.1 J/(mol K)
Rotational constants (GHz): 1.128, 0.453, 0.366